# Computed isomers (gas phase, 298.15 K, ±0.2 kcal/mol)

## C9H14O2S

isomer,ΔH relative to the lowest isomer listed (kcal/mol)
C=C[C@H](S)C[C@H](C=C)C(=O)OC,0.0
C=C[C@H](S)C[C@@H](C=C)C(=O)OC,0.1

## C7H10F3NOS3

isomer,ΔH relative to the lowest isomer listed (kcal/mol)
FC(F)(F)O[C@H]1N[C@H]1CSC1SCCS1,0.0
FC(F)(F)O[C@H]1N[C@@H]1CSC1SCCS1,1.1

## C11H18O2

isomer,ΔH relative to the lowest isomer listed (kcal/mol)
C=CO[C@H](/C=C/C1CCC1)COC,0.0
C=CO[C@H](/C=C\C1CCC1)COC,1.6